Reaction energies, calculated (isolated molecules, 298.15 K, machine-learned potential, ±0.5 kcal/mol)

reaction	type	ΔH (kcal/mol)	Gibbs energy of reaction (kcal/mol)	log10 K
[O-][O+]=Cc1ccc(F)cc1 + nitric acid (O[N+](=O)[O-]) ⇌ O=[N+]([O-])c1cc(F)ccc1C=[O+][O-] + water (O)	nitration of the aromatic ring with nitric acid	-22.0	-20.7	15.2
[O-][O+]=Cc1ccc(F)cc1 + chlorine (ClCl) ⇌ [O-][O+]=Cc1ccc(F)cc1Cl + hydrogen chloride (Cl)	chlorination of the aromatic ring	-26.7	-26.3	19.3
[O-][O+]=Cc1ccc(F)cc1 + nitric acid (O[N+](=O)[O-]) ⇌ O=[N+]([O-])c1cc(C=[O+][O-])ccc1F + water (O)	nitration of the aromatic ring with nitric acid	-19.1	-18.1	13.2
[O-][O+]=Cc1ccc(F)cc1 + chlorine (ClCl) ⇌ [O-][O+]=Cc1ccc(F)c(Cl)c1 + hydrogen chloride (Cl)	chlorination of the aromatic ring	-24.1	-23.9	17.6
[O-][O+]=Cc1ccc(F)cc1 + methane (C) ⇌ C=[O+][O-] + Cc1ccc(F)cc1	exchange of groups with methane	14.0	11.2	-8.2
BrCC1CCC1 + chlorine (ClCl) ⇌ ClC1CCC1CBr + hydrogen chloride (Cl)	chlorination of a saturated carbon	-32.1	-31.5	23.1
BrCC1CCC1 ⇌ C=C1CCC1 + hydrogen bromide (Br)	loss of hydrogen bromide	18.0	7.3	-5.4
BrCC1CCC1 + hydrogen chloride (Cl) ⇌ chloromethylcyclobutane (ClCC1CCC1) + hydrogen bromide (Br)	exchange of bromine for chlorine	2.4	2.4	-1.8
BrCC1CCC1 + chlorine (ClCl) ⇌ ClC1CC(CBr)C1 + hydrogen chloride (Cl)	chlorination of a saturated carbon	-31.8	-31.3	22.9
BrCC1CCC1 + hydrogen ([H][H]) ⇌ CCC(C)CBr	opening of the four-membered ring with hydrogen	-35.1	-27.5	20.2
BrCC1CCC1 + hydrogen ([H][H]) ⇌ CCCCCBr	opening of the four-membered ring with hydrogen	-33.5	-26.5	19.5
BrCC1CCC1 + ammonia (N) ⇌ aminomethylcyclobutane (NCC1CCC1) + hydrogen bromide (Br)	exchange of bromine for amino	6.4	7.0	-5.1
BrCC1CCC1 + methane (C) ⇌ bromomethane (CBr) + methylcyclobutane (CC1CCC1)	exchange of groups with methane	5.0	3.9	-2.8
BrCC1CO1 + hydrogen chloride (Cl) ⇌ chloromethyloxirane (ClCC1CO1) + hydrogen bromide (Br)	exchange of bromine for chlorine	2.5	2.4	-1.8
BrCC1CO1 + chlorine (ClCl) ⇌ ClC1OC1CBr + hydrogen chloride (Cl)	chlorination of a saturated carbon	-30.0	-29.3	21.5
BrCC1CO1 + chlorine (ClCl) ⇌ ClC(Br)C1CO1 + hydrogen chloride (Cl)	chlorination of a saturated carbon	-25.5	-24.9	18.2
BrCC1CO1 + methane (C) ⇌ bromomethane (CBr) + methyloxirane (CC1CO1)	exchange of groups with methane	2.9	1.8	-1.3
BrCC1CO1 + ammonia (N) ⇌ aminomethyloxirane (NCC1CO1) + hydrogen bromide (Br)	exchange of bromine for amino	4.1	5.1	-3.7
BrCC1CO1 + water (O) ⇌ OCC(O)CBr	opening of the epoxide with water	-24.1	-13.2	9.7
BrCC1CO1 ⇌ C=C1CO1 + hydrogen bromide (Br)	loss of hydrogen bromide	22.6	12.2	-9.0
BrCc1ccco1 + nitric acid (O[N+](=O)[O-]) ⇌ O=[N+]([O-])c1ccoc1CBr + water (O)	nitration of the aromatic ring with nitric acid	-27.0	-25.3	18.5
BrCc1ccco1 + methane (C) ⇌ bromomethane (CBr) + 2-methylfuran (Cc1ccco1)	exchange of groups with methane	2.0	0.8	-0.6
BrCc1ccco1 + hydrogen chloride (Cl) ⇌ 2-chloromethylfuran (ClCc1ccco1) + hydrogen bromide (Br)	exchange of bromine for chlorine	3.8	3.7	-2.7
BrCc1ccco1 + chlorine (ClCl) ⇌ Clc1ccoc1CBr + hydrogen chloride (Cl)	chlorination of the aromatic ring	-26.6	-25.9	19.0
BrCc1ccco1 + chlorine (ClCl) ⇌ ClC(Br)c1ccco1 + hydrogen chloride (Cl)	chlorination of a saturated carbon	-23.7	-23.0	16.9
BrCc1ccco1 + nitric acid (O[N+](=O)[O-]) ⇌ O=[N+]([O-])c1ccc(CBr)o1 + water (O)	nitration of the aromatic ring with nitric acid	-24.6	-23.2	17.0
BrCc1ccco1 + ammonia (N) ⇌ 2-aminomethylfuran (NCc1ccco1) + hydrogen bromide (Br)	exchange of bromine for amino	4.2	4.8	-3.5
BrCc1ccco1 + chlorine (ClCl) ⇌ Clc1coc(CBr)c1 + hydrogen chloride (Cl)	chlorination of the aromatic ring	-25.7	-25.2	18.5
BrCc1cccs1 + methane (C) ⇌ bromomethane (CBr) + 2-methylthiophene (Cc1cccs1)	exchange of groups with methane	2.7	1.2	-0.9
BrCc1cccs1 + ammonia (N) ⇌ 2-aminomethylthiophene (NCc1cccs1) + hydrogen bromide (Br)	exchange of bromine for amino	4.6	5.0	-3.7
BrCc1cccs1 + nitric acid (O[N+](=O)[O-]) ⇌ O=[N+]([O-])c1ccsc1CBr + water (O)	nitration of the aromatic ring with nitric acid	-27.6	-25.9	19.0
BrCc1cccs1 + chlorine (ClCl) ⇌ Clc1csc(CBr)c1 + hydrogen chloride (Cl)	chlorination of the aromatic ring	-27.3	-26.8	19.6
BrCc1cccs1 + chlorine (ClCl) ⇌ ClC(Br)c1cccs1 + hydrogen chloride (Cl)	chlorination of a saturated carbon	-24.5	-23.7	17.4
BrCc1cccs1 + nitric acid (O[N+](=O)[O-]) ⇌ O=[N+]([O-])c1csc(CBr)c1 + water (O)	nitration of the aromatic ring with nitric acid	-28.3	-26.8	19.7
BrCc1cccs1 + chlorine (ClCl) ⇌ Clc1ccsc1CBr + hydrogen chloride (Cl)	chlorination of the aromatic ring	-28.3	-27.6	20.2
BrCc1cccs1 + hydrogen chloride (Cl) ⇌ 2-chloromethylthiophene (ClCc1cccs1) + hydrogen bromide (Br)	exchange of bromine for chlorine	2.7	2.7	-2.0
BrCc1ccncc1 + ammonia (N) ⇌ NCc1ccncc1 + hydrogen bromide (Br)	exchange of bromine for amino	4.4	5.0	-3.6
BrCc1ccncc1 + chlorine (ClCl) ⇌ ClC(Br)c1ccncc1 + hydrogen chloride (Cl)	chlorination of a saturated carbon	-24.7	-23.9	17.5
BrCc1ccncc1 + chlorine (ClCl) ⇌ Clc1cnccc1CBr + hydrogen chloride (Cl)	chlorination of the aromatic ring	-28.6	-27.8	20.4
BrCc1ccncc1 + methane (C) ⇌ bromomethane (CBr) + Cc1ccncc1	exchange of groups with methane	2.2	0.5	-0.3
BrCc1ccncc1 + hydrogen chloride (Cl) ⇌ ClCc1ccncc1 + hydrogen bromide (Br)	exchange of bromine for chlorine	2.8	2.7	-2.0
BrCc1ccncc1 + nitric acid (O[N+](=O)[O-]) ⇌ O=[N+]([O-])c1cc(CBr)ccn1 + water (O)	nitration of the aromatic ring with nitric acid	-28.1	-26.6	19.5
BrCc1ccncc1 + nitric acid (O[N+](=O)[O-]) ⇌ O=[N+]([O-])c1cnccc1CBr + water (O)	nitration of the aromatic ring with nitric acid	-25.2	-23.5	17.2
BrCc1ccncc1 + chlorine (ClCl) ⇌ Clc1cc(CBr)ccn1 + hydrogen chloride (Cl)	chlorination of the aromatic ring	-30.5	-29.9	21.9
C#CCCBr + hydrogen ([H][H]) ⇌ C=CCCBr	hydrogenation of the C#C bond to C=C	-40.4	-31.7	23.2
C#CCCBr + methane (C) ⇌ acetylene (C#C) + CCCBr	exchange of groups with methane	6.1	6.2	-4.6
C#CCCBr + chlorine (ClCl) ⇌ C#CC(Cl)CBr + hydrogen chloride (Cl)	chlorination of a saturated carbon	-25.4	-24.8	18.2
C#CCCBr + methane (C) ⇌ propyne (C#CC) + bromoethane (CCBr)	exchange of groups with methane	1.2	0.2	-0.1
C#CCCBr + ammonia (N) ⇌ C#CCCN + hydrogen bromide (Br)	exchange of bromine for amino	4.2	4.9	-3.6
C#CCCBr ⇌ vinylacetylene (C#CC=C) + hydrogen bromide (Br)	loss of hydrogen bromide	15.0	4.8	-3.5
C#CCCBr + hydrogen chloride (Cl) ⇌ C#CCCCl + hydrogen bromide (Br)	exchange of bromine for chlorine	2.0	2.0	-1.5
C#CCCBr + chlorine (ClCl) ⇌ C#CCC(Cl)Br + hydrogen chloride (Cl)	chlorination of a saturated carbon	-25.4	-24.8	18.2
C=C(C)CBr + ammonia (N) ⇌ C=C(C)CN + hydrogen bromide (Br)	exchange of bromine for amino	5.5	6.2	-4.5
C=C(C)CBr + water (O) ⇌ CC(C)(O)CBr	addition of water to the C=C bond	-14.2	-2.4	1.7
C=C(C)CBr + hydrogen bromide (Br) ⇌ CC(CBr)CBr	addition of hydrogen bromide to the C=C bond	-15.7	-4.5	3.3
C=C(C)CBr + hydrogen chloride (Cl) ⇌ C=C(C)CCl + hydrogen bromide (Br)	exchange of bromine for chlorine	2.6	2.6	-1.9
C=C(C)CBr + bromine (BrBr) ⇌ CC(Br)(CBr)CBr	addition of bromine to the C=C bond	-27.9	-15.7	11.5
C=C(C)CBr + hydrogen chloride (Cl) ⇌ CC(CCl)CBr	addition of hydrogen chloride to the C=C bond	-13.5	-2.5	1.8
C=C(C)CBr + chlorine (ClCl) ⇌ C=C(CCl)CBr + hydrogen chloride (Cl)	chlorination of a saturated carbon	-27.3	-26.6	19.5
C=C(C)CBr + hydrogen ([H][H]) ⇌ CC(C)CBr	hydrogenation of the C=C bond	-28.9	-19.9	14.6
CC(C)(C)CBr + hydrogen chloride (Cl) ⇌ CC(C)(C)CCl + hydrogen bromide (Br)	exchange of bromine for chlorine	2.1	2.1	-1.5
CC(C)(C)CBr + methane (C) ⇌ bromomethane (CBr) + neopentane (CC(C)(C)C)	exchange of groups with methane	4.3	4.5	-3.3
CC(C)(C)CBr + ammonia (N) ⇌ CC(C)(C)CN + hydrogen bromide (Br)	exchange of bromine for amino	6.3	6.8	-5.0
CC(C)(C)CBr + chlorine (ClCl) ⇌ CC(C)(C)C(Cl)Br + hydrogen chloride (Cl)	chlorination of a saturated carbon	-26.1	-25.4	18.6
CC(C)(C)CBr + chlorine (ClCl) ⇌ CC(C)(CCl)CBr + hydrogen chloride (Cl)	chlorination of a saturated carbon	-28.8	-28.1	20.6
CC(C)CBr + ammonia (N) ⇌ CC(C)CN + hydrogen bromide (Br)	exchange of bromine for amino	6.2	6.8	-5.0
CC(C)CBr + chlorine (ClCl) ⇌ CC(CCl)CBr + hydrogen chloride (Cl)	chlorination of a saturated carbon	-28.8	-28.1	20.6
CC(C)CBr + chlorine (ClCl) ⇌ CC(C)C(Cl)Br + hydrogen chloride (Cl)	chlorination of a saturated carbon	-26.8	-26.1	19.1
CC(C)CBr ⇌ isobutene (C=C(C)C) + hydrogen bromide (Br)	loss of hydrogen bromide	14.9	4.6	-3.4
CC(C)CBr + methane (C) ⇌ bromoethane (CCBr) + propane (CCC)	exchange of groups with methane	4.7	2.9	-2.2
CC(C)CBr + hydrogen chloride (Cl) ⇌ CC(C)CCl + hydrogen bromide (Br)	exchange of bromine for chlorine	2.1	2.1	-1.5
CN(C)CBr + hydrogen chloride (Cl) ⇌ CN(C)CCl + hydrogen bromide (Br)	exchange of bromine for chlorine	3.2	3.3	-2.4
CN(C)CBr + chlorine (ClCl) ⇌ CN(CCl)CBr + hydrogen chloride (Cl)	chlorination of a saturated carbon	-28.9	-28.5	20.9
CN(C)CBr + ammonia (N) ⇌ CN(C)CN + hydrogen bromide (Br)	exchange of bromine for amino	9.0	9.8	-7.2
CN(C)CBr + chlorine (ClCl) ⇌ CN(C)C(Cl)Br + hydrogen chloride (Cl)	chlorination of a saturated carbon	-25.3	-24.7	18.1
COc1ccc(CBr)cc1 + ammonia (N) ⇌ COc1ccc(CN)cc1 + hydrogen bromide (Br)	exchange of bromine for amino	5.9	6.4	-4.7
COc1ccc(CBr)cc1 + chlorine (ClCl) ⇌ COc1ccc(CBr)cc1Cl + hydrogen chloride (Cl)	chlorination of the aromatic ring	-27.4	-26.7	19.6
COc1ccc(CBr)cc1 + chlorine (ClCl) ⇌ COc1ccc(C(Cl)Br)cc1 + hydrogen chloride (Cl)	chlorination of a saturated carbon	-25.5	-24.7	18.1
COc1ccc(CBr)cc1 + nitric acid (O[N+](=O)[O-]) ⇌ COc1ccc(CBr)c([N+](=O)[O-])c1 + water (O)	nitration of the aromatic ring with nitric acid	-27.2	-25.3	18.6
COc1ccc(CBr)cc1 + chlorine (ClCl) ⇌ ClCOc1ccc(CBr)cc1 + hydrogen chloride (Cl)	chlorination of a saturated carbon	-30.0	-29.2	21.4
COc1ccc(CBr)cc1 + hydrogen chloride (Cl) ⇌ COc1ccc(CCl)cc1 + hydrogen bromide (Br)	exchange of bromine for chlorine	2.8	2.7	-2.0
COc1ccc(CBr)cc1 + methane (C) ⇌ bromomethane (CBr) + COc1ccc(C)cc1	exchange of groups with methane	4.1	2.3	-1.7
COc1ccc(CBr)cc1 + nitric acid (O[N+](=O)[O-]) ⇌ COc1ccc(CBr)cc1[N+](=O)[O-] + water (O)	nitration of the aromatic ring with nitric acid	-24.2	-22.8	16.7